Bond dissociation enthalpy by substituent (computed, isolated molecules, 298.15 K, from a machine-learned potential, ±0.5 kcal/mol)

substituent: molecule; product; bond dissociation enthalpy (kcal/mol)
- fluoro: FCNCBr; F[CH]NCBr + [H]; 97.9
- dimethylamino: CN(C)CNCBr; CN(C)[CH]NCBr + [H]; 91.9
- ethyl: CCCNCBr; CC[CH]NCBr + [H]; 93.7
- aminomethyl: NCCNCBr; NC[CH]NCBr + [H]; 92.7
- carbamoyl: NC(=O)CNCBr; NC(=O)[CH]NCBr + [H]; 88.5
- H: CNCBr; [CH2]NCBr + [H]; 94.6
- methoxycarbonyl: COC(=O)CNCBr; COC(=O)[CH]NCBr + [H]; 83.3
- methoxy: COCNCBr; CO[CH]NCBr + [H]; 94.1
- isopropyl: CC(C)CNCBr; CC(C)[CH]NCBr + [H]; 93.9
- chloro: ClCNCBr; Cl[CH]NCBr + [H]; 93.9
- trifluoromethyl: FC(F)(F)CNCBr; FC(F)(F)[CH]NCBr + [H]; 94.0
- amino: NCNCBr; N[CH]NCBr + [H]; 91.9

- dimethylamino: CN(C)CNS(=O)(=O)c1cccc(N(C)C)c1; CN(C)CNS(=O)(=O)c1cc[c]c(N(C)C)c1 + [H]; 111.6
- bromo: CN(C)c1cccc(S(=O)(=O)NCBr)c1; CN(C)c1[c]ccc(S(=O)(=O)NCBr)c1 + [H]; 111.6
- nitro: CN(C)c1cccc(S(=O)(=O)NC[N+](=O)[O-])c1; CN(C)c1[c]ccc(S(=O)(=O)NC[N+](=O)[O-])c1 + [H]; 111.8
- formyl: CN(C)c1cccc(S(=O)(=O)NCC=O)c1; CN(C)c1[c]ccc(S(=O)(=O)NCC=O)c1 + [H]; 111.6
- vinyl: C=CCNS(=O)(=O)c1cccc(N(C)C)c1; C=CCNS(=O)(=O)c1cc[c]c(N(C)C)c1 + [H]; 111.6
- amino: CN(C)c1cccc(S(=O)(=O)NCN)c1; CN(C)c1[c]ccc(S(=O)(=O)NCN)c1 + [H]; 111.8
- acetoxy: CC(=O)OCNS(=O)(=O)c1cccc(N(C)C)c1; CC(=O)OCNS(=O)(=O)c1cc[c]c(N(C)C)c1 + [H]; 111.6
- chloro: CN(C)c1cccc(S(=O)(=O)NCCl)c1; CN(C)c1[c]ccc(S(=O)(=O)NCCl)c1 + [H]; 111.7
- aminomethyl: CN(C)c1cccc(S(=O)(=O)NCCN)c1; CN(C)c1[c]ccc(S(=O)(=O)NCCN)c1 + [H]; 111.5
- methoxy: COCNS(=O)(=O)c1cccc(N(C)C)c1; COCNS(=O)(=O)c1cc[c]c(N(C)C)c1 + [H]; 111.7
- cyano: CN(C)c1cccc(S(=O)(=O)NCC#N)c1; CN(C)c1[c]ccc(S(=O)(=O)NCC#N)c1 + [H]; 111.7
- mercapto: CN(C)c1cccc(S(=O)(=O)NCS)c1; CN(C)c1[c]ccc(S(=O)(=O)NCS)c1 + [H]; 111.6

- H: COC(=O)c1cccc(C=O)c1; COC(=O)c1[c]ccc(C=O)c1 + [H]; 113.9
- formyl: O=CCOC(=O)c1cccc(C=O)c1; O=CCOC(=O)c1[c]ccc(C=O)c1 + [H]; 113.9
- hydroxymethyl: O=Cc1cccc(C(=O)OCCO)c1; O=Cc1cc[c]c(C(=O)OCCO)c1 + [H]; 113.9
- acetoxy: CC(=O)OCOC(=O)c1cccc(C=O)c1; CC(=O)OCOC(=O)c1[c]ccc(C=O)c1 + [H]; 114.3
- methoxy: COCOC(=O)c1cccc(C=O)c1; COCOC(=O)c1[c]ccc(C=O)c1 + [H]; 113.9
- acetyl: CC(=O)COC(=O)c1cccc(C=O)c1; CC(=O)COC(=O)c1[c]ccc(C=O)c1 + [H]; 114.0
- acetamido: CC(=O)NCOC(=O)c1cccc(C=O)c1; CC(=O)NCOC(=O)c1[c]ccc(C=O)c1 + [H]; 114.3
- cyano: N#CCOC(=O)c1cccc(C=O)c1; N#CCOC(=O)c1[c]ccc(C=O)c1 + [H]; 114.2
- methylthio: CSCOC(=O)c1cccc(C=O)c1; CSCOC(=O)c1[c]ccc(C=O)c1 + [H]; 113.7
- vinyl: C=CCOC(=O)c1cccc(C=O)c1; C=CCOC(=O)c1[c]ccc(C=O)c1 + [H]; 113.9
- phenyl: O=Cc1cccc(C(=O)OCc2ccccc2)c1; O=Cc1cc[c]c(C(=O)OCc2ccccc2)c1 + [H]; 113.9
- dimethylamino: CN(C)COC(=O)c1cccc(C=O)c1; CN(C)COC(=O)c1[c]ccc(C=O)c1 + [H]; 113.9